Tautomeric equilibria (calculated, gas phase, 298.15 K, machine-learned potential, ±3 kJ/mol)

tautomer A: tautomer B, ΔH (A to B) (kJ/mol), ΔG (A to B) (kJ/mol)
- CC(=O)OCOc1cccc(S(C)(=O)=O)c1: C=C(O)OCOc1cccc(S(C)(=O)=O)c1, 112, 114